# Rocket cut from table salt, Na20Cl20, calculated

Root-mean-square spreads of the atoms along three axes (Å): as cut 6.9 × 2.6 × 1.8, relaxed 6.6 × 1.8 × 1.4

Energy released: 10.7 eV, ±2%

---

# Wagon cut from silicon, H30Si19, heated, 1.5 ps at each temperature

temperature (K)	bonds left from before heating	pieces	outcome
300	100%	1	bends but holds
700	100%	1	bends but holds
1100	100%	1	bends but holds
1600	100%	1	bends but holds
2200	100%	1	bends but holds